Reaction enthalpies from bond strengths (calculated, isolated molecules, 298.15 K, bond dissociation enthalpies in kJ/mol, ±2 kJ/mol)

CC(CCCN)C(C)(C)C + hydrogen bromide (Br) → CC(CBr)C(C)(C)C + ethylamine (CCN)
Broken: C-C in CC(CCCN)C(C)(C)C 366.6, Br-H in hydrogen bromide (Br) 364.7
Formed: C-Br in CC(CBr)C(C)(C)C 295.8, C-H in ethylamine (CCN) 425.7
ΔH = 731.3 - 721.5 = 9.8 kJ/mol